Electron affinities of radicals (computed, gas phase, 298.15 K, ±0.02 eV):

| radical | anion | electron affinity (eV) |
| --- | --- | --- |
| C=C(C=NO)ON=C(CNC)c1cc(N[O])co1 | C=C(C=NO)ON=C(CNC)c1cc(N[O-])co1 | 1.153 |
| [NH]CCC=CC(=O)CC1CC1 | [NH-]CCC=CC(=O)CC1CC1 | 1.231 |
| C=C(C=NO)ON=C(C[N]C)c1cc(NO)co1 | C=C(C=NO)ON=C(C[N-]C)c1cc(NO)co1 | 1.267 |
| C=C(C=NO)ON=C(CNC)c1cc([N]O)co1 | C=C(C=NO)ON=C(CNC)c1cc([N-]O)co1 | 1.389 |
| NCCC=CC(=O)[CH]C1CC1 | NCCC=CC(=O)[CH-]C1CC1 | 1.890 |
| CSN1CCC(S)[CH]C1=O | CSN1CCC(S)[CH-]C1=O | 2.073 |
| CNC[S] | CNC[S-] | 2.108 |
| C=C(C=N[O])ON=C(CNC)c1cc(NO)co1 | C=C(C=N[O-])ON=C(CNC)c1cc(NO)co1 | 2.154 |
| O=C([CH]OC(F)(F)F)OO | O=C([CH-]OC(F)(F)F)OO | 2.612 |
| CSN1CCC([S])CC1=O | CSN1CCC([S-])CC1=O | 2.655 |
| [S]C1COOO1 | [S-]C1COOO1 | 2.866 |
| [O]OC(=O)COC(F)(F)F | O=C(COC(F)(F)F)O[O-] | 3.041 |